Calculated reaction thermochemistry (gas phase, 298.15 K, ±0.6 kcal/mol)

reaction,type,ΔH (kcal/mol)
CC(CN)CS + methane (C) = CCCN + CCS,exchange of groups with methane,5.2
CC(CN)CS(C)(=O)=O + chlorine (ClCl) = CS(=O)(=O)CC(CN)CCl + hydrogen chloride (Cl),chlorination of a saturated carbon,-28.4
CC(CN)S(C)=O + methane (C) = ethane (CC) + CS(=O)CCN,exchange of groups with methane,4.3
CC(CN)c1ccco1 + nitric acid (O[N+](=O)[O-]) = CC(CN)c1cc([N+](=O)[O-])co1 + water (O),nitration of the aromatic ring with nitric acid,-27.7